# Electron affinities of radicals, calculated (isolated molecules, 298.15 K, machine-learned potential, ±1.9 kJ/mol)

radical	anion	electron affinity (kJ/mol)
[NH]C(=S)Cc1ccco1	[NH-]C(=S)Cc1ccco1	283.8
[NH]C(=S)C[SiH3]	[NH-]C(=S)C[SiH3]	285.1
[NH]C(=S)Cc1ccc(F)cc1	[NH-]C(=S)Cc1ccc(F)cc1	289.9
[NH]C(=S)C[N+](=O)[O-]	[NH-]C(=S)C[N+](=O)[O-]	322.3